## Calculated electron affinities of radicals (isolated molecules, 298.15 K, from a machine-learned potential, ±0.5 kcal/mol)

radical: anion; electron affinity (kcal/mol)
- CC(C)(C)[SiH2]CB([O])O: CC(C)(C)[SiH2]CB([O-])O; 73.0